Calculated vibrations of NCC(=O)C[C@@H](O)c1ccc(C(F)(F)F)cc1, C11H12F3NO2 (isolated molecules, harmonic)

Harmonic vibrations (cm^-1): 5, 21, 37, 53, 69, 98, 134, 164, 175, 209, 233, 258, 274, 325, 363, 402, 408, 427, 452, 493, 514, 556, 563, 584, 609, 624, 644, 703, 747, 776, 796, 821, 854, 867, 898, 920, 945, 980, 997, 1005, 1036, 1070, 1090, 1121, 1136, 1156, 1172, 1178, 1200, 1206, 1213, 1244, 1251, 1324, 1340, 1359, 1360, 1372, 1391, 1398, 1443, 1454, 1460, 1476, 1556, 1630, 1668, 1677, 1755, 3022, 3054, 3062, 3064, 3116, 3169, 3205, 3206, 3220, 3510, 3588, 3708
Zero-point energy: 584 kJ/mol
Entropy at 298.15 K (vibrations below 60 cm^-1 counted as 60): 540.4 J/(mol K)
Rotational constants (GHz): 0.806, 0.252, 0.225